# Reaction thermochemistry, calculated (isolated molecules, 298.15 K, machine-learned potential, ±3 kJ/mol)

reaction                                                                         type                                                                reaction enthalpy (kJ/mol)  Gibbs energy of reaction (kJ/mol)  log10 K
CS(=O)(=O)c1cnc([N+](=O)[O-])c(O)c1 + O = CS(=O)(=O)c1cncc(O)c1 + O[N+](=O)[O-]  reverse of the nitration of the aromatic ring with nitric acid      127.2                       119.6                              -21.0
CS(=O)(=O)c1cncc(O)c1Cl + Cl = CS(=O)(=O)c1cncc(O)c1 + ClCl                      reverse of the chlorination of the aromatic ring                    112.1                       108.2                              -19.0
O=S(=O)(CCl)c1cncc(O)c1 + Cl = CS(=O)(=O)c1cncc(O)c1 + ClCl                      reverse of the chlorination of a saturated carbon                   96.8                        94.1                               -16.5
CS(=O)(=O)c1cnc(Cl)c(O)c1 + Cl = CS(=O)(=O)c1cncc(O)c1 + ClCl                    reverse of the chlorination of the aromatic ring                    134.9                       131.8                              -23.1
CS(=O)(=O)c1cc(O)cnc1[N+](=O)[O-] + O = CS(=O)(=O)c1cncc(O)c1 + O[N+](=O)[O-]    reverse of the nitration of the aromatic ring with nitric acid      97.7                        91.0                               -15.9
CNC(=O)CC(C)(C)SC + O = CSC(C)(C)CC(=O)O + CN                                    reverse of the condensation of the acid with methylamine            32.1                        29.8                               -5.2
CC + CSC(C)CC(=O)O = CSC(C)(C)CC(=O)O + C                                        reverse of the exchange of groups with methane                      -17.5                       -9.0                               1.6
CSC(C)(C)C(Cl)C(=O)O + Cl = CSC(C)(C)CC(=O)O + ClCl                              reverse of the chlorination of a saturated carbon                   107.6                       105.5                              -18.5
CCC(C)(C)SC + O=CO = CSC(C)(C)CC(=O)O + C                                        reverse of the exchange of groups with methane                      -38.4                       -28.3                              5.0
COC(=O)CC(C)(C)SC + O = CSC(C)(C)CC(=O)O + CO                                    reverse of the esterification with methanol                         22.8                        17.5                               -3.1
CSC(C)(C)C + O=C=O = CSC(C)(C)CC(=O)O                                            reverse of the loss of carbon dioxide                               32.7                        79.6                               -13.9
CSC(C)(CCl)CC(=O)O + Cl = CSC(C)(C)CC(=O)O + ClCl                                reverse of the chlorination of a saturated carbon                   116.4                       113.1                              -19.8
CS(=O)C(C)(C)CC(=O)O + O = CSC(C)(C)CC(=O)O + OO                                 reverse of the oxidation of the sulfur atom with hydrogen peroxide  223.9                       214.4                              -37.6
CC(Cl)c1occc1N=Cc1ccccc1 + Cl = CCc1occc1N=Cc1ccccc1 + ClCl                      reverse of the chlorination of a saturated carbon                   117.5                       112.5                              -19.7
CCc1occc1N=Cc1ccccc1Cl + Cl = CCc1occc1N=Cc1ccccc1 + ClCl                        reverse of the chlorination of the aromatic ring                    111.1                       106.6                              -18.7
CCc1occc1N=Cc1cccc([N+](=O)[O-])c1 + O = CCc1occc1N=Cc1ccccc1 + O[N+](=O)[O-]    reverse of the nitration of the aromatic ring with nitric acid      115.7                       108.2                              -19.0
CCc1occ([N+](=O)[O-])c1N=Cc1ccccc1 + O = CCc1occc1N=Cc1ccccc1 + O[N+](=O)[O-]    reverse of the nitration of the aromatic ring with nitric acid      100.8                       94.1                               -16.5
ClCCc1occc1N=Cc1ccccc1 + Cl = CCc1occc1N=Cc1ccccc1 + ClCl                        reverse of the chlorination of a saturated carbon                   108.6                       105.8                              -18.5
CCc1occc1N=Cc1ccc(Cl)cc1 + Cl = CCc1occc1N=Cc1ccccc1 + ClCl                      reverse of the chlorination of the aromatic ring                    114.2                       110.3                              -19.3
CC + Cc1occc1N=Cc1ccccc1 = CCc1occc1N=Cc1ccccc1 + C                              reverse of the exchange of groups with methane                      -20.3                       -16.8                              2.9
CCc1occc1NCc1ccccc1 = CCc1occc1N=Cc1ccccc1 + [H][H]                              reverse of the hydrogenation of the C=N bond                        58.5                        23.7                               -4.1